# Computed conformers of N/C(=C(/F)[C@@H]1CCCC[C@@H]1C(F)F)[C@H]1CCCCCCO1 (gas phase, atoms numbered as in the SMILES, hydrogens last, ±0.1 kcal/mol)

conformer: shape, ΔE (kcal/mol)
1: H22-N1-C2-C3 144°; C2-C3-C5-C6 -141°; C9-C10-C11-F12 172°; N1-C2-C14-C15 -76°; C3 on C5 axial; C11 on C10 equatorial, 0.00
2: H22-N1-C2-C3 139°; C2-C3-C5-C6 -124°; C9-C10-C11-F12 -58°; N1-C2-C14-C15 -71°; C3 on C5 axial; C11 on C10 equatorial, 2.33
3: H22-N1-C2-C3 -62°; C2-C3-C5-C6 -123°; C9-C10-C11-F12 180°; N1-C2-C14-C15 -84°; C3 on C5 axial; C11 on C10 equatorial, 5.47
4: H22-N1-C2-C3 -147°; C2-C3-C5-C6 44°; C9-C10-C11-F12 -58°; N1-C2-C14-C15 178°; C3 on C5 equatorial; C11 on C10 axial, 5.73
5: H22-N1-C2-C3 -29°; C2-C3-C5-C6 -143°; C9-C10-C11-F12 166°; N1-C2-C14-C15 176°; C3 on C5 equatorial; C11 on C10 axial; hydrogen bond N1-H···O21 2.24 Å, 6.24